Computed bonds broken and formed (isolated molecules, 298.15 K, bond dissociation enthalpies in kcal/mol, ±0.5 kcal/mol)

CSCC(=O)N(C)CC(C)(C)C + [H][H] → C + CN(CC(C)(C)C)C(=O)CS: ΔH -12.8 kcal/mol
  broken: C-S in CSCC(=O)N(C)CC(C)(C)C 75.7, H-H in [H][H] 104.1
  formed: C-H in C 104.7, S-H in CN(CC(C)(C)C)C(=O)CS 87.9

O=[N+]([O-])CNCCc1ccccc1 + Cl → O=[N+]([O-])CNC(Cl)Cc1ccccc1 + [H][H]: ΔH 12.1 kcal/mol
  broken: C-H in O=[N+]([O-])CNCCc1ccccc1 93.6, Cl-H in Cl 103.0
  formed: C-Cl in O=[N+]([O-])CNC(Cl)Cc1ccccc1 80.4, H-H in [H][H] 104.1

O=C(CCO)OCF + C → CC(=O)CCO + OCF: ΔH 10.3 kcal/mol
  broken: C-O in O=C(CCO)OCF 95.5, C-H in C 104.7
  formed: C-C in CC(=O)CCO 85.7, O-H in OCF 104.2